## Bonds broken and formed (calculated, gas phase, 298.15 K, bond dissociation enthalpies in kJ/mol, ±3 kJ/mol)

CCc1cccc(OP(=O)(O)O)c1 + chlorine, ClCl -> O=P(O)(O)Oc1cccc(CCCl)c1 + hydrogen chloride, Cl
Broken: C-H in CCc1cccc(OP(=O)(O)O)c1 426.3, Cl-Cl in chlorine, ClCl 242.0
Formed: C-Cl in O=P(O)(O)Oc1cccc(CCCl)c1 356.9, H-Cl in hydrogen chloride, Cl 431.1
ΔH = 668.3 - 788.0 = -119.7 kJ/mol

Nc1ccc(-c2cccc(OP(=O)(O)O)c2)cc1 + methane, C -> Cc1ccc(N)cc1 + phenyl phosphate, O=P(O)(O)Oc1ccccc1
Broken: C-C in Nc1ccc(-c2cccc(OP(=O)(O)O)c2)cc1 501.3, C-H in methane, C 438.0
Formed: C-C in Cc1ccc(N)cc1 433.1, C-H in phenyl phosphate, O=P(O)(O)Oc1ccccc1 472.3
ΔH = 939.3 - 905.4 = 33.9 kJ/mol